**Enthalpies of isomers, calculated (isolated molecules, 298.15 K)**

C11H10N2 (±0.6 kcal/mol):

{"isomer": "Cc1cnc(-c2ccccc2)nc1", "enthalpy_above_the_lowest_of_these_kcal_per_mol": 0.0}
{"isomer": "Cc1ncc(-c2ccccc2)cn1", "enthalpy_above_the_lowest_of_these_kcal_per_mol": 0.6}

C9H13FS (±0.5 kcal/mol):

{"isomer": "CC(C)C[C@H](F)c1cccs1", "enthalpy_above_the_lowest_of_these_kcal_per_mol": 0.0}
{"isomer": "C=C[C@H](S/C=C\\CF)C(=C)C", "enthalpy_above_the_lowest_of_these_kcal_per_mol": 43.4}

C10H10BNO4 (±0.7 kcal/mol):

{"isomer": "O=C1NC(=O)[C@H](c2ccccc2)[C@H]1B(O)O", "enthalpy_above_the_lowest_of_these_kcal_per_mol": 0.0}
{"isomer": "N#Cc1ccc([C@H](CB(O)O)C(=O)O)cc1", "enthalpy_above_the_lowest_of_these_kcal_per_mol": 17.6}
{"isomer": "Cc1cccc(Oc2ncco2)c1B(O)O", "enthalpy_above_the_lowest_of_these_kcal_per_mol": 44.5}
{"isomer": "C#Cc1cccc(NC(=O)[C@H](O)B(O)O)c1", "enthalpy_above_the_lowest_of_these_kcal_per_mol": 60.6}
{"isomer": "COc1ccc(-c2cc(B(O)O)no2)cc1", "enthalpy_above_the_lowest_of_these_kcal_per_mol": 63.5}

C9H9BrOS (±0.2 kcal/mol):

{"isomer": "C=CO[C@H](Br)/C=C/c1cccs1", "enthalpy_above_the_lowest_of_these_kcal_per_mol": 0.0}
{"isomer": "C=CO[C@H](Br)/C=C\\c1cccs1", "enthalpy_above_the_lowest_of_these_kcal_per_mol": 1.2}